Bond lengths and angles of COc1ccc(C[C@H](CN)CC=O)cc1, calculated (isolated molecules, atoms numbered as in the SMILES, hydrogens last)

| bond | length (Å) |
| --- | --- |
| C1-O2 | 1.413 |
| O2-C3 | 1.361 |
| C3:C4 | 1.391 |
| C4:C5 | 1.395 |
| C5:C6 | 1.390 |
| C6-C7 | 1.503 |
| C7-C8 | 1.535 |
| C8-C9 | 1.529 |
| C9-N10 | 1.462 |
| C8-C11 | 1.538 |
| C11-C12 | 1.498 |
| C12=O13 | 1.210 |
| C6:C14 | 1.398 |
| C14:C15 | 1.385 |
| C15:C3 | 1.395 |

| angle | value (degrees) |
| --- | --- |
| C1-O2-C3 | 116.9 |
| O2-C3-C4 | 124.5 |
| O2-C3-C15 | 115.8 |
| C4-C3-C15 | 119.7 |
| C3-C4-C5 | 119.3 |
| C4-C5-C6 | 121.8 |
| C5-C6-C7 | 121.1 |
| C5-C6-C14 | 117.8 |
| C7-C6-C14 | 121.0 |
| C6-C7-C8 | 113.3 |
| C7-C8-C9 | 112.4 |
| C7-C8-C11 | 108.7 |
| C9-C8-C11 | 111.3 |
| C8-C9-N10 | 111.2 |